Distorted molecules, calculated positions (Å) and forces (kcal/mol/Å, ±0.2). Atoms in the order of the SMILES, hydrogens last

# CN(C)CC=S

Energy above the relaxed shape: 92.7 kcal/mol

15
positions, forces
C -1.512 0.595 0.718 28.4 57.8 41.0
N -0.310 -0.147 0.479 -94.4 -74.2 -49.6
C -0.606 -0.930 -0.823 56.7 -227.0 330.2
C 0.802 0.579 0.246 -30.0 69.6 -164.7
C 1.965 -0.143 0.027 88.2 26.7 -103.8
S 3.125 0.016 -1.169 -35.0 -2.1 29.9
H -1.155 1.152 1.587 -19.9 17.0 5.7
H -1.887 1.367 -0.023 13.8 -25.4 4.5
H -2.281 -0.026 1.096 -19.2 -16.6 -3.3
H 0.216 -1.667 -0.734 -14.0 10.0 -43.1
H -0.975 -0.486 -1.487 -86.5 165.8 -241.4
H -1.652 -1.610 -0.528 66.7 32.9 -10.5
H 1.019 1.397 0.771 9.6 68.6 74.3
H 0.670 1.151 -0.834 2.8 -13.3 40.4
H 2.164 -0.742 0.766 32.7 -89.6 90.6

Bond to hydrogen, length, relaxed length, force on H away from its neighbour:
C1–H7 1.092 1.088 6.7
C1–H8 1.134 1.101 -24.8
C1–H9 1.058 1.088 22.5
C3–H10 1.108 1.090 -20.5
C3–H11 0.880 1.101 302.1
C3–H12 1.282 1.088 -74.3
C4–H13 0.996 1.094 97.6
C4–H14 1.229 1.100 -42.0
C5–H15 0.972 1.089 130.8

# C#CC/N=C(\C)OC

Energy above the relaxed shape: 20.4 kcal/mol

17
positions, forces
C 3.032 -0.361 -1.224 -39.7 30.5 52.1
C 2.284 0.091 -0.325 47.5 -25.3 -63.5
C 1.390 0.656 0.733 -22.4 -78.1 -37.2
N -0.003 0.804 0.219 85.8 89.3 15.5
C -0.686 -0.191 0.246 -80.6 -94.9 -20.3
C -0.337 -1.579 0.638 11.5 -40.1 -48.7
O -1.968 -0.198 -0.256 1.7 66.6 3.8
C -2.375 1.251 -0.615 -27.6 -79.3 19.6
H 3.740 -0.659 -1.998 -17.0 4.2 17.1
H 1.789 1.570 0.978 13.6 47.1 23.3
H 1.437 -0.113 1.538 -0.6 22.8 -0.5
H -1.161 -2.297 0.377 19.4 19.8 5.2
H 0.613 -1.909 0.102 -28.4 9.7 12.0
H -0.126 -1.675 1.657 4.9 -0.6 39.0
H -3.418 1.139 -0.859 -5.8 -4.4 -10.5
H -1.793 1.524 -1.435 20.6 19.1 -22.2
H -2.361 1.866 0.247 17.3 13.5 15.3

Bond to hydrogen, length, relaxed length, force on H away from its neighbour:
C1–H9 1.090 1.062 -24.3
C3–H10 1.027 1.087 52.8
C3–H11 1.114 1.095 -16.1
C6–H12 1.124 1.084 -28.1
C6–H13 1.140 1.089 -32.1
C6–H14 1.045 1.090 39.1
C8–H15 1.077 1.084 8.5
C8–H16 1.042 1.087 34.0
C8–H17 1.059 1.088 20.5

# C/C(O)=C/C(C)(C)C

Energy above the relaxed shape: 26.3 kcal/mol

22
positions, forces
C 2.523 0.662 1.652 -20.7 26.9 20.2
C 1.383 0.022 0.955 -8.7 -14.2 51.9
O 1.220 -1.223 1.583 -49.8 -10.6 -58.3
C 0.511 0.625 0.157 -5.4 -10.7 -19.6
C -0.718 0.069 -0.538 47.6 -29.6 -19.3
C -1.329 1.133 -1.457 101.6 -83.4 -69.6
C -0.330 -1.242 -1.416 29.5 79.9 0.5
C -1.701 -0.361 0.453 -72.8 15.9 37.9
H 3.374 0.062 1.428 22.4 -4.5 5.8
H 2.652 1.699 1.322 4.2 -7.2 -1.0
H 2.297 0.698 2.767 11.3 -6.6 -31.5
H 0.412 -1.624 1.112 43.1 13.6 30.2
H 0.752 1.633 -0.066 6.6 18.5 -7.0
H -1.593 1.961 -0.994 -30.7 87.6 55.4
H -2.149 0.659 -1.933 -18.5 -1.3 -20.4
H -0.456 1.420 -2.215 -48.7 -13.0 27.4
H 0.033 -2.046 -0.839 8.3 -20.3 20.1
H -1.204 -1.527 -1.918 -26.0 -13.1 -22.0
H 0.492 -0.945 -2.124 -21.4 -8.9 11.0
H -2.622 -0.694 -0.025 -1.7 -5.7 -9.5
H -1.491 -1.171 1.151 13.2 4.3 0.8
H -2.098 0.521 1.032 16.6 -17.8 -2.8

Bond to hydrogen, length, relaxed length, force on H away from its neighbour:
C1–H9 1.065 1.089 19.2
C1–H10 1.096 1.085 -6.0
C1–H11 1.138 1.090 -33.3
O3–H12 1.018 0.958 -53.6
C4–H13 1.060 1.084 20.6
C6–H14 0.985 1.091 107.9
C6–H15 1.060 1.090 24.1
C6–H16 1.191 1.091 -56.3
C7–H17 1.054 1.091 29.3
C7–H18 1.047 1.090 35.8
C7–H19 1.125 1.090 -24.9
C8–H20 1.090 1.091 7.3
C8–H21 1.090 1.091 -0.1
C8–H22 1.127 1.089 -21.2

# CC(C)(C)CC(O)(O)c1ccc(C#N)cc1

Energy above the relaxed shape: 120.4 kcal/mol

33
positions, forces
C -2.415 -0.517 -0.791 -71.7 -39.0 129.8
C -1.479 -1.128 0.497 -39.4 146.0 -95.1
C -2.371 -1.876 1.285 -27.7 -86.9 93.1
C -0.356 -1.820 -0.116 22.8 -17.8 140.2
C -1.033 0.109 1.298 -37.6 31.0 37.1
C -0.327 1.502 0.718 -76.3 -67.3 31.1
O -1.270 2.224 -0.145 56.9 -21.2 16.9
O -0.131 2.188 1.957 25.3 44.6 -58.4
C 0.879 1.053 -0.002 -12.2 45.8 -44.5
C 0.976 1.236 -1.452 -237.1 56.5 118.0
C 1.961 0.928 -2.096 240.9 -57.4 -194.7
C 3.137 0.416 -1.482 39.4 -0.3 33.7
C 4.463 0.048 -1.916 -62.1 21.7 -47.1
N 5.307 -0.149 -2.666 46.5 -13.3 -13.8
C 3.166 0.360 -0.154 -10.4 -61.9 151.7
C 1.927 0.575 0.670 84.8 -2.7 -17.0
H -3.363 0.039 -0.371 51.8 -4.4 -14.9
H -2.947 -1.273 -1.295 -4.8 -40.7 -12.6
H -1.872 -0.065 -1.480 54.4 62.7 -61.7
H -2.668 -2.783 0.784 -8.1 -8.2 -10.1
H -1.883 -2.303 2.223 1.3 10.2 -20.9
H -3.268 -1.472 1.762 2.1 17.7 -18.5
H 0.245 -2.119 0.861 -8.1 5.5 -49.7
H -0.748 -2.667 -0.484 -14.2 -71.2 -49.2
H 0.175 -1.178 -0.684 42.6 30.9 -50.4
H -2.004 0.538 1.778 34.1 -14.4 -14.6
H -0.486 -0.358 2.174 1.6 26.2 -18.8
H -2.041 2.340 0.393 -14.9 1.3 10.0
H 0.235 3.067 1.609 -14.1 -34.0 28.2
H 0.036 1.548 -2.002 28.7 -0.4 23.0
H 2.195 1.074 -3.213 -32.0 -3.3 36.2
H 4.109 -0.182 0.479 -59.6 43.6 -46.7
H 1.972 0.472 1.755 -3.0 0.5 -10.0

Bond to hydrogen, length, relaxed length, force on H away from its neighbour:
C1–H17 1.177 1.092 -49.1
C1–H18 1.053 1.091 37.7
C1–H19 0.987 1.087 101.7
C3–H20 1.078 1.091 13.8
C3–H21 1.140 1.091 -20.5
C3–H22 1.093 1.091 -3.3
C4–H23 1.185 1.092 -46.5
C4–H24 1.003 1.091 83.7
C4–H25 1.008 1.088 70.5
C5–H26 1.165 1.097 -39.7
C5–H27 1.133 1.092 -24.6
O7–H28 0.947 0.961 18.0
O8–H29 1.014 0.961 -44.3
C10–H30 1.133 1.078 -35.1
C11–H31 1.151 1.080 -42.1
C15–H32 1.258 1.080 -86.9
C16–H33 1.091 1.081 -10.1

# CCC(=O)C(=O)C(F)(F)F

Energy above the relaxed shape: 114.1 kcal/mol

15
positions, forces
C 0.776 -0.740 2.191 30.1 -17.3 51.2
C -0.144 0.206 1.372 77.8 -25.9 -8.3
C 0.095 -0.249 -0.158 89.2 3.8 31.5
O 1.037 -1.032 -0.612 -119.4 83.7 43.7
C -0.831 0.718 -0.959 246.9 -349.1 -206.9
O -1.455 1.502 -0.613 -217.3 278.4 125.4
C -0.574 0.238 -2.626 28.4 408.0 142.6
F 0.747 0.773 -2.855 -44.2 -21.7 -2.4
F -0.670 -0.815 -2.988 -30.9 -306.0 -110.8
F -1.457 1.167 -3.258 27.2 -38.3 -2.6
H 1.902 -0.532 2.011 -44.0 -3.9 4.7
H 0.619 -0.551 3.426 6.2 -20.9 -79.3
H 0.658 -1.907 1.850 -1.1 68.6 26.9
H -1.107 -0.135 1.522 -54.4 -7.5 11.8
H -0.106 1.341 1.679 5.5 -51.8 -27.5

Bond to hydrogen, length, relaxed length, force on H away from its neighbour:
C1–H11 1.159 1.087 -44.2
C1–H12 1.259 1.088 -81.7
C1–H13 1.222 1.087 -72.9
C2–H14 1.033 1.092 54.9
C2–H15 1.176 1.093 -57.0

# C=C(C)[C@H]1O[C@@H]1CC#N

Energy above the relaxed shape: 35.9 kcal/mol

18
positions, forces
C -1.215 0.299 2.132 50.0 7.8 35.4
C -1.097 0.525 0.822 49.3 -9.3 33.4
C -2.222 0.606 -0.052 12.6 -33.3 -108.7
C 0.260 0.672 0.139 16.1 -93.8 90.6
O 1.492 0.551 0.989 -54.5 -26.6 -54.5
C 1.089 -0.563 -0.083 11.4 103.7 63.3
C 2.144 -0.625 -1.087 37.4 70.2 10.5
C 1.581 -1.239 -2.187 -71.2 -101.0 -159.4
N 1.056 -1.841 -3.096 50.0 61.0 88.5
H -2.135 0.212 2.672 -13.8 -2.1 -7.0
H -0.316 0.300 2.836 -25.6 -1.9 -32.1
H -3.148 0.506 0.372 -49.0 -8.8 32.8
H -2.228 1.557 -0.574 0.9 3.8 -7.9
H -2.165 -0.248 -0.919 -1.2 45.5 43.0
H 0.272 1.373 -0.569 9.5 66.0 -62.1
H 0.811 -1.408 0.435 -15.9 -42.2 18.0
H 2.446 0.451 -1.367 -8.3 -35.4 10.6
H 3.042 -1.135 -0.764 2.3 -3.5 5.8

Bond to hydrogen, length, relaxed length, force on H away from its neighbour:
C1–H10 1.070 1.080 8.5
C1–H11 1.142 1.081 -39.9
C3–H12 1.023 1.087 58.8
C3–H13 1.085 1.092 7.1
C3–H14 1.218 1.091 -62.6
C4–H15 0.996 1.087 90.7
C6–H16 1.029 1.085 48.0
C7–H17 1.152 1.089 -37.8
C7–H18 1.082 1.091 5.3